**Enthalpies of isomers, calculated (gas phase, 298.15 K)**

**C10H13NO2Si (±0.01 eV)**

{"isomer": "N#Cc1ccc(C[C@H](O)[C@@H](O)[SiH3])cc1", "relative_enthalpy_ev": 0.000}
{"isomer": "N#Cc1ccc(C[C@H](O)[C@H](O)[SiH3])cc1", "relative_enthalpy_ev": 0.035}

**C13H13NO3 (±0.012 eV)**

{"isomer": "Cc1ccc([C@H]2C(=O)NC(=O)[C@@H]2[C@H]2CO2)cc1", "relative_enthalpy_ev": 0.000}
{"isomer": "Cc1ccc([C@H]2C(=O)NC(=O)[C@@H]2[C@@H]2CO2)cc1", "relative_enthalpy_ev": 0.026}
{"isomer": "Cc1ccc([C@H]2C(=O)NC(=O)[C@H]2[C@H]2CO2)cc1", "relative_enthalpy_ev": 0.053}
{"isomer": "Cc1ccc([C@H]2C(=O)NC(=O)[C@H]2[C@@H]2CO2)cc1", "relative_enthalpy_ev": 0.082}

**C10H19F (±0.02 eV)**

{"isomer": "CC(C)(C)[C@H]1CCC[C@@H](F)C1", "relative_enthalpy_ev": 0.000}
{"isomer": "CC(C)(C)[C@H]1CCCC[C@H]1F", "relative_enthalpy_ev": 0.047}

**C13H21NO2 (±0.03 eV)**

{"isomer": "O=C([C@H]1CC[C@@H]2OCC[C@@H]2C1)N1CCCC1", "relative_enthalpy_ev": 0.000}
{"isomer": "CO[C@](O)(CC(C)(C)C)c1ccc(N)cc1", "relative_enthalpy_ev": 0.147}
{"isomer": "CC(=O)c1cc[nH]c1[C@H](C)COC(C)(C)C", "relative_enthalpy_ev": 0.205}
{"isomer": "COc1c(C)coc1CNC1CCCCC1", "relative_enthalpy_ev": 1.463}
{"isomer": "COc1[nH]ccc1OCC1CCCCCC1", "relative_enthalpy_ev": 1.749}
{"isomer": "CCO[C@H]1NC[C@H]2C[C@H]2[C@@H]1C(=O)CC1CC1", "relative_enthalpy_ev": 2.366}

**C13H18OS (±0.03 eV)**

{"isomer": "CC(=O)C[C@@H]1CC[C@@H](c2cccs2)CC1", "relative_enthalpy_ev": 0.000}
{"isomer": "CSCC(=O)c1cccc(C(C)(C)C)c1", "relative_enthalpy_ev": 0.060}
{"isomer": "CC(=O)C[C@H](S)CCCc1ccccc1", "relative_enthalpy_ev": 0.082}
{"isomer": "CC(C)(C)[C@H]1CC[C@@H](c2cccs2)C1=O", "relative_enthalpy_ev": 0.135}
{"isomer": "CS[C@H]1CCC[C@H](Cc2ccccc2)O1", "relative_enthalpy_ev": 0.218}
{"isomer": "CS[C@@H]1CC[C@@H](Oc2ccccc2)CC1", "relative_enthalpy_ev": 0.299}
{"isomer": "COc1ccc([C@@H]2CC[C@@H](S)CC2)cc1", "relative_enthalpy_ev": 0.300}
{"isomer": "Cc1ccc(COC(=S)CC(C)C)cc1", "relative_enthalpy_ev": 0.338}
{"isomer": "CO[C@H]1CCC[C@H](Sc2ccccc2)C1", "relative_enthalpy_ev": 0.489}
{"isomer": "C=C[C@H](O/C=C\\c1cccs1)C(C)(C)C", "relative_enthalpy_ev": 1.540}
{"isomer": "C=C[C@H](CCO)C[C@@H](C=C)c1cccs1", "relative_enthalpy_ev": 1.832}
{"isomer": "C#C[C@H]1[C@@H](C(C)C)C[C@H]2CCS[C@]21C=O", "relative_enthalpy_ev": 1.839}

**C12H17NO2 (±0.03 eV)**

{"isomer": "CC(C)CNC(=O)OCc1ccccc1", "relative_enthalpy_ev": 0.000}
{"isomer": "CC(C)(C)COc1cccc(C(N)=O)c1", "relative_enthalpy_ev": 0.110}
{"isomer": "CC(C)c1cccc(C(=O)OCCN)c1", "relative_enthalpy_ev": 0.284}
{"isomer": "CC(=O)OC[C@H](CN)Cc1ccccc1", "relative_enthalpy_ev": 0.366}
{"isomer": "CN(CC1CCC1)C(=O)Cc1ccco1", "relative_enthalpy_ev": 1.998}